Enthalpies of isomers (computed, gas phase, 298.15 K)

C8H12ClNO4 (±3 kJ/mol):

isomer: enthalpy above the lowest of these (kJ/mol)
- COC(=O)[C@]1(C(=O)OCCl)CCNC1: 0
- CC(=O)[C@H](O)OC(=O)[C@]1(Cl)CCNC1: 2

C15H18N6O (±4 kJ/mol):

- C=Cc1cc2c(c(NC(=O)n3nncc3C)c1NN)CCC2: 0
- c1nnc2cc(NC[C@H]3COC[C@H]4[C@H]5NCN[C@@]345)ccc2n1: 240
- CN(c1nn[nH]n1)[C@H]1CCC[C@@H]1NOC#Cc1ccccc1: 360

C7H11OP (±0.8 kJ/mol):

- C=C/C=C\C(=O)P(C)C: 3
- C=C/C=C/C(=O)P(C)C: 0

C3H7NOS (±0.7 kJ/mol):

- OC/N=C\CS: 14
- OC/N=C/CS: 0

C11H11NO5 (±1.1 kJ/mol):

- COC(=O)[C@H](O)/C=C/c1ccc([N+](=O)[O-])cc1: 0
- COC(=O)[C@H](O)/C=C\c1ccc([N+](=O)[O-])cc1: 12

C12H18N4O4 (±1.3 kJ/mol):

- O=C(O)c1coc(/C(=N\O)NCN2CCCCCC2)n1: 22
- O=C(O)c1coc(/C(=N/O)NCN2CCCCCC2)n1: 0

C10H13NO (±0.9 kJ/mol):

- N#C[C@H]1C[C@H](C2CC2)CCC1=O: 0
- N#C[C@H]1C[C@@H](C2CC2)CCC1=O: 4

C11H23N (±0.9 kJ/mol):

- CC[C@H]1CCC[C@H](C(C)(C)C)N1: 12
- CC[C@H]1CCC[C@@H](C(C)(C)C)N1: 0